Calculated effects of one substituent (gas phase, 298.15 K, ±0.6 kcal/mol)

Bond dissociation enthalpy

| substituent | molecule | product | bond dissociation enthalpy (kcal/mol) |
| --- | --- | --- | --- |
| phenyl | O=NOc1ccc(-c2ccccc2)cc1 | O=NOc1[c]cc(-c2ccccc2)cc1 + [H] | 114.0 |
| H | nitrosooxybenzene (O=NOc1ccccc1) | O=NOc1[c]cccc1 + [H] | 114.0 |
| mercapto | O=NOc1ccc(S)cc1 | O=NOc1[c]cc(S)cc1 + [H] | 114.1 |
| chloro | O=NOc1ccc(Cl)cc1 | O=NOc1[c]cc(Cl)cc1 + [H] | 114.2 |
| hydroxy | O=NOc1ccc(O)cc1 | O=NOc1[c]cc(O)cc1 + [H] | 114.3 |
| acetoxy | CC(=O)Oc1ccc(ON=O)cc1 | CC(=O)Oc1c[c]c(ON=O)cc1 + [H] | 114.3 |
| methyl | Cc1ccc(ON=O)cc1 | Cc1c[c]c(ON=O)cc1 + [H] | 114.7 |
| hydroxymethyl | O=NOc1ccc(CO)cc1 | O=NOc1[c]cc(CO)cc1 + [H] | 114.8 |

| substituent | molecule | product | bond dissociation enthalpy (kcal/mol) |
| --- | --- | --- | --- |
| acetyl | CSCOC(=O)C(O)C(C)=O | CSCOC(=O)[CH]C(C)=O + [OH] | 88.7 |
| carbamoyl | CSCOC(=O)C(O)C(N)=O | CSCOC(=O)[CH]C(N)=O + [OH] | 88.7 |
| methyl | CSCOC(=O)C(C)O | C[CH]C(=O)OCSC + [OH] | 89.4 |
| methoxycarbonyl | COC(=O)C(O)C(=O)OCSC | COC(=O)[CH]C(=O)OCSC + [OH] | 90.3 |
| tert-butyl | CSCOC(=O)C(O)C(C)(C)C | CSCOC(=O)[CH]C(C)(C)C + [OH] | 90.6 |
| hydroxymethyl | CSCOC(=O)C(O)CO | CSCOC(=O)[CH]CO + [OH] | 92.5 |
| acetoxy | CSCOC(=O)C(O)OC(C)=O | CSCOC(=O)[CH]OC(C)=O + [OH] | 92.8 |
| trifluoromethyl | CSCOC(=O)C(O)C(F)(F)F | CSCOC(=O)[CH]C(F)(F)F + [OH] | 94.8 |

Hydrogenation of the C#C bond to C=C with [H][H]

| substituent | molecule | product | reaction enthalpy (kcal/mol) |
| --- | --- | --- | --- |
| phenoxy | N#CCC#COc1ccccc1 | N#CCC=COc1ccccc1 | -53.3 |
| methoxymethyl | COCC#CCC#N | COCC=CCC#N | -44.9 |
| H | cyanomethylacetylene (C#CCC#N) | C=CCC#N | -44.5 |
| benzyl | N#CCC#CCc1ccccc1 | N#CCC=CCc1ccccc1 | -44.0 |
| 4-methylphenyl | Cc1ccc(C#CCC#N)cc1 | Cc1ccc(C=CCC#N)cc1 | -42.9 |
| 4-aminophenyl | N#CCC#Cc1ccc(N)cc1 | N#CCC=Cc1ccc(N)cc1 | -42.6 |
| allyl | C=CCC#CCC#N | C=CCC=CCC#N | -42.4 |
| methyl | CC#CCC#N | CC=CCC#N | -42.1 |